Enthalpies of homolysis (computed, isolated molecules, 298.15 K, from a machine-learned potential, ±0.02 eV)

**O=C1CCC(CF)N1**

bond: radicals formed | enthalpy of homolysis (eV)
- C-C: O=C1CC[CH]N1 + [CH2]F | 3.740
- C-H: O=C1CC[C](CF)N1 + [H] | 3.988
- C-H: O=C1[CH]CC(CF)N1 + [H] | 4.146
- C-H: O=C1C[CH]C(CF)N1 + [H] | 4.266
- C-H: O=C1CCC([CH]F)N1 + [H] | 4.378
- N-H: O=C1CCC(CF)[N]1 + [H] | 4.765
- C-F: [CH2]C1CCC(=O)N1 + [F] | 4.897

**COCSC(=O)CN**

- C-S: [CH2]OC + NCC(=O)[S] | 3.176
- C-S: COC[S] + NC[C]=O | 3.226
- C-C: COCS[C]=O + [CH2]N | 3.275
- C-H: COCSC(=O)[CH]N + [H] | 3.370
- C-O: C[O] + [CH2]SC(=O)CN | 3.473
- C-N: [CH2]C(=O)SCOC + [NH2] | 3.517
- C-O: [CH3] + NCC(=O)SC[O] | 3.682
- C-H: CO[CH]SC(=O)CN + [H] | 4.120
- C-H: [CH2]OCSC(=O)CN + [H] | 4.216
- N-H: COCSC(=O)C[NH] + [H] | 4.375